Relaxed molecules: computed positions (nm); atoms in the order of the SMILES, hydrogens last

O=C(/C=C(\O)C(F)(F)F)CCCl

Double bonds: O1=C2, C3=C4

Angles: O1–C2–C3 121°, O1–C2–C10 121°, C3–C2–C10 118°, C2–C3–C4 119°, C3–C4–O5 126°, C3–C4–C6 123°, O5–C4–C6 112°, C4–C6–F7 111°, C4–C6–F8 111°, C4–C6–F9 111°, F7–C6–F8 108°, F7–C6–F9 108°, F8–C6–F9 108°, C2–C10–C11 112°, C10–C11–Cl12 110°

C3=C4 Z: C2 and O5 on the same side

Positions:
O1 -0.0418 -0.1335 -0.0836
C2 -0.0398 -0.0160 -0.0458
C3 0.0499 0.0282 0.0600
C4 0.1329 -0.0611 0.1180
O5 0.1414 -0.1892 0.0873
C6 0.2290 -0.0230 0.2284
F7 0.2185 0.1060 0.2595
F8 0.2047 -0.0940 0.3384
F9 0.3546 -0.0465 0.1914
C10 -0.1307 0.0866 -0.1081
C11 -0.2183 0.0272 -0.2159
Cl12 -0.3232 0.1537 -0.2853
H13 0.0502 0.1310 0.0921
H14 0.0754 -0.2037 0.0151
H15 -0.0691 0.1673 -0.1486
H16 -0.1915 0.1315 -0.0293
H17 -0.1594 -0.0142 -0.2970
H18 -0.2830 -0.0505 -0.1765

N#C[C@](N)(Cc1ccc(Cl)cc1)C(=O)O

Double bond: C13=O14
Triple bond: N1#C2
Aromatic bonds: C6:C7, C6:C12, C7:C8, C8:C9, C9:C11, C11:C12

Angles: N1–C2–C3 176°, C2–C3–N4 112°, C2–C3–C5 110°, C2–C3–C13 109°, N4–C3–C5 110°, N4–C3–C13 110°, C5–C3–C13 106°, C3–C5–C6 113°, C5–C6–C7 120°, C5–C6–C12 121°, C7–C6–C12 119°, C6–C7–C8 121°, C7–C8–C9 119°, C8–C9–Cl10 119°, C8–C9–C11 121°, Cl10–C9–C11 120°, C9–C11–C12 119°, C6–C12–C11 121°, C3–C13–O14 122°, C3–C13–O15 113°, O14–C13–O15 124°

Positions:
N1 0.2333 -0.2106 0.0561
C2 0.1217 -0.1973 0.0289
C3 -0.0178 -0.1753 -0.0127
N4 -0.0289 -0.1424 -0.1544
C5 -0.0821 -0.0633 0.0729
C6 -0.0199 0.0716 0.0505
C7 -0.0791 0.1631 -0.0366
C8 -0.0213 0.2872 -0.0607
C9 0.0974 0.3197 0.0035
Cl10 0.1703 0.4737 -0.0253
C11 0.1579 0.2307 0.0914
C12 0.0990 0.1072 0.1145
C13 -0.0996 -0.3029 0.0177
O14 -0.0858 -0.3652 0.1188
O15 -0.1906 -0.3310 -0.0754
H16 -0.0113 -0.0436 -0.1687
H17 0.0396 -0.1933 -0.2087
H18 -0.1880 -0.0605 0.0471
H19 -0.0738 -0.0940 0.1771
H20 -0.1724 0.1379 -0.0854
H21 -0.0675 0.3581 -0.1277
H22 0.2499 0.2582 0.1410
H23 0.1463 0.0379 0.1827
H24 -0.1773 -0.2656 -0.1467